Computed geometry (isolated molecules, Å, at the energy minimum)

**COC(=O)C/N=C/CS, C5H9NO2S**

18
C5H9NO2S
H 2.412 -0.842 -3.654
C 1.683 -0.259 -3.103
C 0.600 -1.074 0.310
O 0.116 0.716 -1.237
N 0.219 -0.185 1.384
C -1.523 0.800 2.700
S -2.624 1.980 1.861
H 2.023 0.765 -2.977
H -1.745 -0.831 1.224
H -1.740 2.334 0.920
H 1.559 -1.537 0.530
H 0.724 -0.255 -3.616
H -2.147 0.315 3.450
O 1.562 -0.900 -1.828
C 0.719 -0.291 -0.981
H -0.132 -1.871 0.129
H -0.697 1.313 3.184
C -1.008 -0.179 1.704

Rotational constants (GHz): 3.295, 0.560, 0.491

**COC(=O)C/N=C\CS, C5H9NO2S**

18
C5H9NO2S
H 1.539 1.679 -0.805
O -1.184 0.178 -0.077
C -0.257 0.938 0.042
S -0.637 -3.175 -0.188
N 1.152 -0.182 -1.637
C 1.043 -1.434 -1.447
H -2.359 2.444 0.546
C -1.596 2.361 1.314
H 1.042 -2.058 -2.339
H 1.750 0.369 0.340
C 0.889 -2.192 -0.162
H -1.453 -2.119 -0.286
H -1.866 1.564 2.002
C 1.139 0.716 -0.499
H 0.902 -1.558 0.718
H 1.692 -2.924 -0.077
H -1.476 3.300 1.841
O -0.321 2.092 0.715

Rotational constants (GHz): 2.333, 0.788, 0.632

**C=C[C@@H](OC/C=C/C=O)S(C)(=O)=O, C8H12O4S**

25
C8H12O4S
C 0.546 -2.246 -0.009
C 1.301 -2.938 0.850
H 1.411 1.841 0.503
H -1.493 -1.669 0.188
O -1.809 3.015 1.265
C -0.496 -1.268 0.404
O -0.597 1.129 2.340
C 0.720 2.655 0.703
H 0.571 3.277 -0.174
C -0.823 1.490 -2.564
H 1.225 -2.807 1.922
H 1.058 3.249 1.549
O 2.982 -4.589 1.076
H -1.008 2.105 -3.432
H -2.232 0.463 0.149
S -0.827 1.971 1.200
H -0.097 0.695 -2.644
C 2.275 -3.921 0.357
H -0.430 -1.043 1.468
O -0.301 -0.085 -0.374
C -1.483 1.706 -1.429
H 2.330 -4.017 -0.742
H 0.666 -2.405 -1.076
H -2.210 2.502 -1.338
C -1.280 0.891 -0.192

Rotational constants (GHz): 1.266, 0.314, 0.277

**C=CC/N=C/C=C\[C@@H]1CO1, C8H11NO**

21
C8H11NO
C 1.552 1.142 1.275
H 2.515 1.232 1.765
C 1.017 -0.077 1.111
C 1.829 3.540 0.473
H -0.041 2.411 0.448
H 2.903 3.397 0.489
H -0.783 -3.539 -3.001
N -0.674 -1.563 0.370
H -2.596 -2.302 0.473
C 0.960 2.422 0.856
H 0.203 -2.741 -1.650
H -0.885 0.478 0.148
C -1.889 -2.562 -1.508
C -1.970 -1.760 -0.242
O 1.201 3.521 1.750
H 1.455 4.287 -0.214
H -2.476 -0.806 -0.451
H -2.844 -2.807 -1.958
H 1.557 -0.949 1.456
C -0.272 -0.360 0.494
C -0.760 -2.965 -2.086

Rotational constants (GHz): 3.798, 0.442, 0.440